## Proton affinities, computed (isolated molecules, 298.15 K, ±2 kJ/mol)

### C=CNC(=O)NS(C)(=O)=O

ion formed: atom, proton affinity (kJ/mol)
- C=CNC(=[OH+])NS(C)(=O)=O: O, 855

### O=Cn1cnnn1

- O=Cn1c[nH+]nn1: N, 823
- O=Cn1cn[nH+]n1: N, 815
- O=Cn1cnn[nH+]1: N, 753
- [OH+]=Cn1cnnn1: O, 709

### COC(=O)c1c[nH]c(-c2ccccc2)n1

- COC(=O)c1c[nH]c(-c2ccccc2)[nH+]1: N, 969
- COC(=[OH+])c1c[nH]c(-c2ccccc2)n1: O, 912
- C[OH+]C(=O)c1c[nH]c(-c2ccccc2)n1: O, 835

### COC1CCCC(Cl)C1Cl

- C[OH+]C1CCCC(Cl)C1Cl: O, 825

### C=CN1CCC(C(=O)O)CC1

- C=C[NH+]1CCC(C(=O)O)CC1: N, 940

### O=Cc1ccc(C(F)(F)F)[nH]1

- [OH+]=Cc1ccc(C(F)(F)F)[nH]1: O, 839

### Cc1ccc2cc(C(N)=O)oc2c1

- Cc1ccc2cc(C(N)=[OH+])oc2c1: O, 898

### N#CCC(=O)c1cccc(S)c1

- N#CCC(=[OH+])c1cccc(S)c1: O, 821
- [NH+]#CCC(=O)c1cccc(S)c1: N, 802
- N#CCC(=O)c1cccc([SH2+])c1: S, 767

### COCCC(O)CC1CC1

- C[OH+]CCC(O)CC1CC1: O, 903

### NC(=O)c1cc(O)cc([N+](=O)[O-])c1

- NC(=[OH+])c1cc(O)cc([N+](=O)[O-])c1: O, 855
- NC(=O)c1cc([OH2+])cc([N+](=O)[O-])c1: O, 696

### CC(C)(C)c1ccncn1

- CC(C)(C)c1ccnc[nH+]1: N, 925
- CC(C)(C)c1cc[nH+]cn1: N, 922